Distorted molecules, calculated positions (Å) and forces (eV/Å, ±0.009). Atoms in the order of the SMILES, hydrogens last

**C#CC/C=C/OCCC(=O)O**

Energy above the relaxed shape: 1.41 eV

| atom | x (Å) | y (Å) | z (Å) | Fx (eV/Å) | Fy (eV/Å) | Fz (eV/Å) |
| --- | --- | --- | --- | --- | --- | --- |
| C1 | -0.72 | -1.37 | -4.46 | 0.00 | 0.02 | 0.01 |
| C2 | -0.68 | -0.35 | -3.81 | 0.01 | -0.05 | 0.03 |
| C3 | -0.61 | 0.87 | -3.01 | -0.24 | 0.11 | 0.22 |
| C4 | -0.29 | 0.59 | -1.57 | 5.31 | -2.29 | -4.15 |
| C5 | -0.96 | 0.83 | -0.55 | -11.00 | 5.40 | 1.02 |
| O6 | -1.00 | 0.74 | 0.74 | 1.88 | -1.08 | 1.61 |
| C7 | 0.20 | 0.10 | 1.14 | 0.46 | -0.36 | 1.21 |
| C8 | 0.13 | -0.02 | 2.65 | 0.12 | -0.07 | 0.02 |
| C9 | 1.36 | -0.69 | 3.19 | 0.02 | -0.02 | 0.03 |
| O10 | 2.29 | -1.09 | 2.54 | -0.03 | 0.02 | 0.00 |
| O11 | 1.31 | -0.81 | 4.53 | -0.03 | 0.02 | -0.03 |
| H12 | -0.76 | -2.26 | -5.03 | 0.00 | 0.01 | 0.00 |
| H13 | -1.57 | 1.40 | -3.08 | -0.01 | -0.01 | 0.06 |
| H14 | 0.14 | 1.53 | -3.44 | 0.01 | -0.01 | 0.06 |
| H15 | 0.64 | 0.09 | -1.36 | 0.54 | -0.21 | -0.60 |
| H16 | -2.09 | 1.42 | -0.81 | 2.98 | -1.51 | 0.40 |
| H17 | 0.28 | -0.88 | 0.67 | -0.03 | 0.03 | 0.03 |
| H18 | 1.06 | 0.70 | 0.84 | -0.03 | 0.01 | 0.02 |
| H19 | 0.03 | 0.96 | 3.11 | 0.00 | 0.02 | 0.01 |
| H20 | -0.74 | -0.60 | 2.95 | 0.01 | 0.00 | 0.00 |
| H21 | 2.13 | -1.24 | 4.80 | 0.03 | -0.02 | 0.02 |

**CC(=O)NCOC(=O)/C=C/CC#N**

Energy above the relaxed shape: 10.22 eV

| atom | x (Å) | y (Å) | z (Å) | Fx (eV/Å) | Fy (eV/Å) | Fz (eV/Å) |
| --- | --- | --- | --- | --- | --- | --- |
| C1 | -2.65 | 2.44 | 1.74 | -4.21 | 7.99 | 0.30 |
| C2 | -2.69 | 1.13 | 1.52 | -1.63 | -2.38 | 15.64 |
| O3 | -2.73 | 0.31 | 2.50 | -1.54 | 0.77 | 0.55 |
| N4 | -2.34 | 0.69 | 0.53 | 5.59 | -6.63 | -22.92 |
| C5 | -2.22 | -0.75 | 0.15 | 7.58 | 8.21 | -4.62 |
| O6 | -0.70 | -1.07 | 0.14 | 2.92 | -0.72 | 1.80 |
| C7 | 0.31 | -0.55 | -0.79 | -10.03 | 0.17 | 0.13 |
| O8 | -0.28 | 0.06 | -1.65 | 2.14 | 1.32 | -1.44 |
| C9 | 1.60 | -0.99 | -0.64 | -1.33 | -3.01 | 5.11 |
| C10 | 2.53 | -0.69 | -1.41 | -2.40 | 5.95 | -8.00 |
| C11 | 3.88 | -0.91 | -1.40 | -1.78 | -2.32 | -9.60 |
| C12 | 4.19 | -1.65 | -0.43 | 6.57 | -13.86 | 17.52 |
| N13 | 4.52 | -2.45 | 0.60 | -2.98 | 6.94 | -8.87 |
| H14 | -3.75 | 2.54 | 2.16 | 2.18 | 0.85 | -0.15 |
| H15 | -2.64 | 3.09 | 0.82 | 0.12 | -0.71 | 0.94 |
| H16 | -1.89 | 2.74 | 2.42 | 0.24 | 0.16 | 0.74 |
| H17 | -2.06 | 1.30 | -0.39 | -1.08 | -1.71 | 3.19 |
| H18 | -2.44 | -1.26 | 0.87 | -3.35 | -6.18 | 7.87 |
| H19 | -2.31 | -1.02 | -0.82 | -2.19 | -0.21 | -3.03 |
| H20 | 1.81 | -1.63 | 0.16 | -0.08 | -0.72 | 1.48 |
| H21 | 2.04 | -0.05 | -2.32 | 1.80 | -1.19 | 1.82 |
| H22 | 4.09 | -1.54 | -2.44 | -0.03 | 1.65 | 2.18 |
| H23 | 4.42 | -0.11 | -1.40 | 3.50 | 5.62 | -0.63 |

**OCC/C=N/CC1CC1**

Energy above the relaxed shape: 1.56 eV

| atom | x (Å) | y (Å) | z (Å) | Fx (eV/Å) | Fy (eV/Å) | Fz (eV/Å) |
| --- | --- | --- | --- | --- | --- | --- |
| O1 | -2.71 | 0.54 | 1.20 | -0.47 | -1.91 | 1.68 |
| C2 | -2.31 | -0.50 | 2.18 | 6.72 | 5.05 | -2.40 |
| C3 | -1.47 | -1.55 | 1.52 | -0.41 | -2.37 | 0.31 |
| C4 | -0.22 | -1.13 | 0.92 | 2.79 | 0.71 | -1.55 |
| N5 | 0.13 | 0.10 | 0.77 | 0.06 | -0.84 | 0.77 |
| C6 | 1.43 | 0.41 | 0.14 | -2.77 | -1.57 | -2.63 |
| C7 | 1.10 | 1.20 | -1.09 | 0.07 | 1.12 | -2.59 |
| C8 | 2.04 | 1.12 | -2.40 | 1.44 | 0.06 | 2.27 |
| C9 | 0.71 | 0.47 | -2.37 | 0.24 | 4.24 | 0.24 |
| H10 | -1.85 | 0.83 | 0.94 | 0.92 | 0.69 | -0.63 |
| H11 | -1.60 | 0.04 | 2.97 | -1.49 | -1.04 | -1.29 |
| H12 | -3.07 | -0.85 | 2.62 | -5.51 | -2.32 | 2.87 |
| H13 | -1.13 | -2.37 | 2.22 | -0.79 | 0.84 | -0.36 |
| H14 | -2.04 | -2.08 | 0.73 | 0.06 | 0.24 | 0.38 |
| H15 | 0.49 | -1.98 | 0.54 | -1.17 | 1.30 | 0.64 |
| H16 | 2.02 | 1.02 | 0.71 | 1.56 | 0.88 | 1.95 |
| H17 | 1.86 | -0.53 | -0.24 | 0.56 | 0.19 | 0.57 |
| H18 | 0.56 | 2.17 | -0.95 | 0.71 | -1.01 | -0.01 |
| H19 | 2.27 | 2.07 | -2.93 | -0.47 | -1.01 | 0.39 |
| H20 | 2.96 | 0.46 | -2.19 | -1.52 | 1.01 | -0.62 |
| H21 | -0.04 | 0.93 | -2.99 | -0.33 | -0.09 | -0.05 |
| H22 | 0.69 | -0.52 | -2.31 | -0.20 | -4.16 | 0.06 |